Computed tautomers (gas phase, 298.15 K, from a machine-learned potential, ±0.5 kcal/mol)

tautomer A	tautomer B	ΔH (A to B) (kcal/mol)	ΔG (A to B) (kcal/mol)	B at equilibrium (%)
C=C(O)N=c1cc(Br)o[nH]1	CC(=O)Nc1cc(Br)on1	-39.6	-40.6	>99
C=C(O)Nc1cc(Br)on1	CC(=O)Nc1cc(Br)on1	-24.1	-24.9	>99
CC(=O)N=c1cc(Br)o[nH]1	CC(=O)Nc1cc(Br)on1	-16.6	-16.9	>99
CC(O)=Nc1cc(Br)on1	CC(=O)Nc1cc(Br)on1	-6.4	-7.4	>99